Proton affinities (computed, isolated molecules, 298.15 K, ±2 kJ/mol):

**CC(C)COC(=O)CC(C)C**

ion formed: atom, proton affinity (kJ/mol)
CC(C)COC(=[OH+])CC(C)C: O, 854.9
CC(C)C[OH+]C(=O)CC(C)C: O, 783.6

**C=C(F)COC=CS(C)=O**

C=C(F)COC=CS(C)=[OH+]: O, 923.9